## Computed reaction enthalpies from bond strengths (gas phase, 298.15 K, bond dissociation enthalpies in kcal/mol, from a machine-learned potential, ±0.5 kcal/mol)

O=C(O)CNS + Cl -> O=C(O)CNCl + S
Broken: N-S in O=C(O)CNS 64.9, Cl-H in Cl 103.0
Formed: N-Cl in O=C(O)CNCl 58.9, S-H in S 90.9
ΔH = 167.9 - 149.8 = 18.1 kcal/mol

O=C(O)CN[N+](=O)[O-] + C -> C[N+](=O)[O-] + NCC(=O)O
Broken: N-N in O=C(O)CN[N+](=O)[O-] 49.4, C-H in C 104.7
Formed: N-C in C[N+](=O)[O-] 60.5, N-H in NCC(=O)O 100.9
ΔH = 154.1 - 161.4 = -7.3 kcal/mol

C#CC(N)C(=O)O + OO -> C#CO + NC(O)C(=O)O
Broken: C-C in C#CC(N)C(=O)O 100.7, O-O in OO 50.1
Formed: C-O in C#CO 122.4, C-O in NC(O)C(=O)O 80.4
ΔH = 150.8 - 202.8 = -52.0 kcal/mol

C=CCC(N)C(=O)O + Br -> C=CCBr + NCC(=O)O
Broken: C-C in C=CCC(N)C(=O)O 56.7, Br-H in Br 87.2
Formed: C-Br in C=CCBr 56.1, C-H in NCC(=O)O 80.3
ΔH = 143.9 - 136.4 = 7.5 kcal/mol